Computed conformers of CC#C[C@@H](Cl)CCF (gas phase, atoms numbered as in the SMILES, hydrogens last, machine-learned potential, ±0.4 kJ/mol)

conformer	shape	energy above the lowest (kJ/mol)
1	C3-C4-C6-C7 174°; C4-C6-C7-F8 -61°	0.0
2	C3-C4-C6-C7 63°; C4-C6-C7-F8 63°	0.6
3	C3-C4-C6-C7 -59°; C4-C6-C7-F8 177°	4.8
4	C3-C4-C6-C7 175°; C4-C6-C7-F8 -174°	5.9
5	C3-C4-C6-C7 -61°; C4-C6-C7-F8 75°	9.2